# Calculated deprotonation enthalpies (isolated molecules, 298.15 K, machine-learned potential, ±0.02 eV)

## NCOC(=O)C(N)Br

ion formed: atom | deprotonation enthalpy (eV)
- NCOC(=O)[C-](N)Br: C | 15.899

## NCOC(=O)C(N)F

- NCOC(=O)[C-](N)F: C | 16.262

## NCOC(=O)C(N)O

- NCOC(=O)C(N)[O-]: O | 15.724
- NCOC(=O)[C-](N)O: C | 16.178
- [NH-]C(O)C(=O)OCN: N | 16.282

## C#CCNC(=O)NCF

- C#CC[N-]C(=O)NCF: N | 15.086
- C#CCNC(=O)[N-]CF: N | 15.210
- [C-]#CCNC(=O)NCF: C | 15.682